Geometry of COCCc1ccccc1C(=O)Nc1ccnnn1, C13H14N4O2, calculated (gas phase, Å, at the energy minimum)

Rotational constants (GHz): 0.717, 0.241, 0.215

33
COCCc1ccccc1C(=O)Nc1ccnnn1 C13H14N4O2
C 1.7202 1.8997 -2.2802
C 1.2532 1.8648 1.0589
H 1.7823 2.0356 2.0037
C 1.0750 1.8064 -3.5085
H -1.1498 2.6296 1.7526
H -0.3252 0.6893 -4.6955
H 2.4116 2.7132 -2.1005
H -0.3622 1.8400 3.1383
H -1.2329 -4.3699 3.1705
H 2.4597 0.1930 0.4896
H -0.7564 -0.9730 -2.9179
H 0.1370 -3.2930 1.3274
H 1.2731 2.5398 -4.2772
N -2.8051 -1.6754 1.1219
H 0.9458 2.8399 0.6599
C 0.5942 -0.0717 -1.5167
C -0.0648 -0.1594 -2.7423
H -1.6554 0.9994 2.2520
C -0.8069 1.6714 2.1533
C -1.6320 -3.5856 2.5434
C 0.3315 -1.1204 -0.4836
H -1.6387 -0.5754 -0.5539
C -0.8784 -3.0121 1.5439
N -3.4561 -2.2806 2.0939
N -1.0125 -1.2875 -0.2104
O 0.1165 1.0599 1.2794
C 1.5013 0.9680 -1.2673
N -2.8940 -3.2295 2.8168
C 2.1645 1.1530 0.0718
C 0.1786 0.7729 -3.7436
C -1.5403 -2.0170 0.8354
O 1.2027 -1.7823 0.0396
H 3.0635 1.7571 -0.0547